Conformers (computed, gas phase, atoms numbered as in the SMILES, hydrogens last, from a machine-learned potential, ±0.4 kJ/mol):

CC(C)(C)c1ncsn1

conformer: shape | energy above the lowest (kJ/mol)
1: C1-C2-C5-N6 -59° | 0.0
2: C1-C2-C5-N6 1° | 4.6

CC(C)(C)c1nn(CCCc2cnc(F)[nH]2)cc1CN

1: C1-C2-C5-N6 -108°; N6-N7-C8-C9 -93°; N7-C8-C9-C10 58°; C8-C9-C10-C11 60°; C9-C10-C11-C12 101°; hydrogen bond N16-H···N6 1.96 Å | 0.0
2: C1-C2-C5-N6 6°; N6-N7-C8-C9 -62°; N7-C8-C9-C10 -43°; C8-C9-C10-C11 -60°; C9-C10-C11-C12 -45°; hydrogen bond N16-H···N20 2.03 Å | 2.2
3: C1-C2-C5-N6 -26°; N6-N7-C8-C9 -120°; N7-C8-C9-C10 64°; C8-C9-C10-C11 -84°; C9-C10-C11-C12 -96°; hydrogen bond N16-H···N6 2.22 Å | 11.7
4: C1-C2-C5-N6 -109°; N6-N7-C8-C9 52°; N7-C8-C9-C10 58°; C8-C9-C10-C11 -122°; C9-C10-C11-C12 -128°; hydrogen bond N16-H···N6 2.01 Å | 12.9
5: C1-C2-C5-N6 161°; N6-N7-C8-C9 -128°; N7-C8-C9-C10 62°; C8-C9-C10-C11 -74°; C9-C10-C11-C12 -85° | 16.5

CC(C)(C)c1nn[nH]c1/N=C(/S)[C@H]1OCCC[C@]1(O)C(F)F

1: C1-C2-C5-N6 -60°; N8-C9-N10-C11 -64°; N10-C11-S12-H33 -2°; N10-C11-C13-O14 93°; C17-C18-O19-H41 75°; C11 on C13 equatorial; O19 on C18 axial; C20 on C18 equatorial | 0.0
2: C1-C2-C5-N6 170°; N8-C9-N10-C11 121°; N10-C11-S12-H33 -171°; N10-C11-C13-O14 144°; C17-C18-O19-H41 73°; C11 on C13 equatorial; O19 on C18 axial; C20 on C18 equatorial | 9.9
3: C1-C2-C5-N6 -3°; N8-C9-N10-C11 -61°; N10-C11-S12-H33 -5°; N10-C11-C13-O14 95°; C17-C18-O19-H41 -73°; C11 on C13 equatorial; O19 on C18 axial; C20 on C18 equatorial | 11.4
4: C1-C2-C5-N6 -117°; N8-C9-N10-C11 -28°; N10-C11-S12-H33 -176°; N10-C11-C13-O14 -32°; C17-C18-O19-H41 -168°; C11 on C13 equatorial; O19 on C18 axial; C20 on C18 equatorial; hydrogen bond N8-H···O19 2.04 Å | 11.5
5: C1-C2-C5-N6 -118°; N8-C9-N10-C11 -52°; N10-C11-S12-H33 -12°; N10-C11-C13-O14 -26°; C17-C18-O19-H41 -62°; hydrogen bond N8-H···O19 1.97 Å | 16.7

CC(C)(C)c1nn[nH]c1/N=C(/S)[C@H]1OCCC[C@@]1(O)C(F)F

1: C1-C2-C5-N6 -158°; N8-C9-N10-C11 51°; N10-C11-S12-H33 -166°; N10-C11-C13-O14 132°; C17-C18-O19-H41 62°; C11 on C13 equatorial; O19 on C18 equatorial; C20 on C18 axial; hydrogen bond N8-H···O19 1.89 Å | 0.0
2: C1-C2-C5-N6 116°; N8-C9-N10-C11 34°; N10-C11-S12-H33 -160°; N10-C11-C13-O14 138°; C17-C18-O19-H41 70°; hydrogen bond N8-H···O19 1.86 Å | 12.7
3: C1-C2-C5-N6 -118°; N8-C9-N10-C11 -52°; N10-C11-S12-H33 -171°; N10-C11-C13-O14 154°; C17-C18-O19-H41 166°; C11 on C13 equatorial; O19 on C18 equatorial; C20 on C18 axial | 14.3
4: C1-C2-C5-N6 -162°; N8-C9-N10-C11 29°; N10-C11-S12-H33 -5°; N10-C11-C13-O14 -42°; C17-C18-O19-H41 -169°; C11 on C13 equatorial; O19 on C18 equatorial; C20 on C18 axial; hydrogen bond N8-H···O14 1.88 Å | 18.8
5: C1-C2-C5-N6 -2°; N8-C9-N10-C11 -75°; N10-C11-S12-H33 -176°; N10-C11-C13-O14 -9°; C17-C18-O19-H41 58°; C11 on C13 equatorial; O19 on C18 equatorial; C20 on C18 axial | 21.2

CC(C)(C)c1nnc(B(O)O)[nH]1

1: C1-C2-C5-N6 -5°; N7-C8-B9-O10 0°; C8-B9-O10-H22 0°; C8-B9-O11-H23 -180° | 0.0
2: C1-C2-C5-N6 -82°; N7-C8-B9-O10 180°; C8-B9-O10-H22 -180°; C8-B9-O11-H23 0° | 0.2
3: C1-C2-C5-N6 -4°; N7-C8-B9-O10 0°; C8-B9-O10-H22 -180°; C8-B9-O11-H23 180° | 32.0

CC(C)(C)c1nnc2ccccc2c1/N=C\C1CCCCC1

1: C1-C2-C5-N6 -117°; C13-C14-N15-C16 77°; N15-C16-C17-C18 121°; C16 on C17 equatorial | 0.0
2: C1-C2-C5-N6 -173°; C13-C14-N15-C16 -87°; N15-C16-C17-C18 -125°; C16 on C17 equatorial | 2.7
3: C1-C2-C5-N6 115°; C13-C14-N15-C16 -82°; N15-C16-C17-C18 124°; C16 on C17 equatorial | 9.6